**Enthalpies of isomers, computed (gas phase, 298.15 K)**

**C20H29N3O (±4 kJ/mol)**

isomer	enthalpy above the lowest of these (kJ/mol)
NC[C@H]1CCc2ncnc(C[C@@H]3CC[C@H]4C[C@H]5OCC[C@H]5[C@H]34)c2C1	14.7
O=C(C[C@H]1CCc2ncncc21)[C@]12CCCCC[C@@H]1NCCCC2	29.5
O=C(Nc1ccnnc1)[C@H]1CCC[C@H]2C[C@H]3CCCC[C@@H]3C[C@@H]2C1	0.0

**C11H19NOSi (±1 kJ/mol)**

isomer	enthalpy above the lowest of these (kJ/mol)
CN(/C=C/[Si](C)(C)C)Cc1ccco1	0.0
CN(/C=C\[Si](C)(C)C)Cc1ccco1	22.6

**C7H11F3O3 (±2 kJ/mol)**

isomer	enthalpy above the lowest of these (kJ/mol)
O[C@H](COC(F)(F)F)[C@H](O)C1CC1	155.2
CC[C@H](O)CC(=O)COC(F)(F)F	74.2
CC(C)C[C@H](OC(F)(F)F)C(=O)O	0.0
C=CC[C@H](O)[C@H](O)COC(F)(F)F	128.9